# Computed bond strengths of N#CC1CC(CN)CO1 (isolated molecules, 298.15 K, ±2 kJ/mol)

bond,radicals formed,bond dissociation enthalpy (kJ/mol)
C-C,[C]#N + NCC1C[CH]OC1,473.2
N-H,N#CC1CC(C[NH])CO1 + hydrogen atom ([H]),418.5
C-H,N#CC1[CH]C(CN)CO1 + hydrogen atom ([H]),416.7
C-H,N#CC1C[C](CN)CO1 + hydrogen atom ([H]),407.2
C-H,N#CC1CC(CN)[CH]O1 + hydrogen atom ([H]),396.5
C-H,N#CC1CC([CH]N)CO1 + hydrogen atom ([H]),383.4
C-N,[CH2]C1COC(C#N)C1 + amino radical ([NH2]),360.6
C-H,N#C[C]1CC(CN)CO1 + hydrogen atom ([H]),355.5
C-C,N#CC1C[CH]CO1 + [CH2]N,339.8